**Enthalpies of homolysis (computed, gas phase, 298.15 K, from a machine-learned potential, ±0.5 kcal/mol)**

CC(C)CCCF:

{"bond": "C-F", "radicals_formed": "[CH2]CCC(C)C + [F]", "enthalpy_of_homolysis_kcal_per_mol": 113.2}
{"bond": "C-H", "radicals_formed": "[CH2]C(C)CCCF + [H]", "enthalpy_of_homolysis_kcal_per_mol": 101.5}
{"bond": "C-H", "radicals_formed": "CC(C)CC[CH]F + [H]", "enthalpy_of_homolysis_kcal_per_mol": 99.6}
{"bond": "C-H", "radicals_formed": "CC(C)C[CH]CF + [H]", "enthalpy_of_homolysis_kcal_per_mol": 99.4}
{"bond": "C-H", "radicals_formed": "CC(C)[CH]CCF + [H]", "enthalpy_of_homolysis_kcal_per_mol": 99.2}
{"bond": "C-H", "radicals_formed": "C[C](C)CCCF + [H]", "enthalpy_of_homolysis_kcal_per_mol": 96.8}
{"bond": "C-C", "radicals_formed": "[CH2]CC(C)C + [CH2]F", "enthalpy_of_homolysis_kcal_per_mol": 91.7}
{"bond": "C-C", "radicals_formed": "[CH2]C(C)C + [CH2]CF", "enthalpy_of_homolysis_kcal_per_mol": 89.8}
{"bond": "C-C", "radicals_formed": "[CH3] + C[CH]CCCF", "enthalpy_of_homolysis_kcal_per_mol": 87.9}
{"bond": "C-C", "radicals_formed": "C[CH]C + [CH2]CCF", "enthalpy_of_homolysis_kcal_per_mol": 87.3}

CB(C)COC(C)=O:

{"bond": "C-B", "radicals_formed": "[CH3] + C[B]COC(C)=O", "enthalpy_of_homolysis_kcal_per_mol": 104.8}
{"bond": "C-B", "radicals_formed": "C[B]C + [CH2]OC(C)=O", "enthalpy_of_homolysis_kcal_per_mol": 100.6}
{"bond": "C-H", "radicals_formed": "[CH2]C(=O)OCB(C)C + [H]", "enthalpy_of_homolysis_kcal_per_mol": 98.4}
{"bond": "C-H", "radicals_formed": "[CH2]B(C)COC(C)=O + [H]", "enthalpy_of_homolysis_kcal_per_mol": 96.2}
{"bond": "C-O", "radicals_formed": "CB(C)C[O] + C[C]=O", "enthalpy_of_homolysis_kcal_per_mol": 95.6}
{"bond": "C-C", "radicals_formed": "CB(C)CO[C]=O + [CH3]", "enthalpy_of_homolysis_kcal_per_mol": 93.3}
{"bond": "C-H", "radicals_formed": "CB(C)[CH]OC(C)=O + [H]", "enthalpy_of_homolysis_kcal_per_mol": 86.6}
{"bond": "C-O", "radicals_formed": "[CH2]B(C)C + CC([O])=O", "enthalpy_of_homolysis_kcal_per_mol": 81.1}

C=CC=CC=CCCO:

{"bond": "C-C", "radicals_formed": "[CH]=CC=C + [CH]=CCCO", "enthalpy_of_homolysis_kcal_per_mol": 117.7}
{"bond": "C-C", "radicals_formed": "[CH]=C + [CH]=CC=CCCO", "enthalpy_of_homolysis_kcal_per_mol": 116.8}
{"bond": "C-H", "radicals_formed": "[CH]=CC=CC=CCCO + [H]", "enthalpy_of_homolysis_kcal_per_mol": 111.7}
{"bond": "C-H", "radicals_formed": "C=CC=CC=[C]CCO + [H]", "enthalpy_of_homolysis_kcal_per_mol": 108.1}
{"bond": "O-H", "radicals_formed": "C=CC=CC=CCC[O] + [H]", "enthalpy_of_homolysis_kcal_per_mol": 105.2}
{"bond": "C-H", "radicals_formed": "C=C[C]=CC=CCCO + [H]", "enthalpy_of_homolysis_kcal_per_mol": 104.3}
{"bond": "C-H", "radicals_formed": "C=CC=[C]C=CCCO + [H]", "enthalpy_of_homolysis_kcal_per_mol": 103.6}
{"bond": "C-C", "radicals_formed": "[CH]=CC=CC=C + [CH2]CO", "enthalpy_of_homolysis_kcal_per_mol": 102.3}
{"bond": "C-H", "radicals_formed": "C=CC=C[C]=CCCO + [H]", "enthalpy_of_homolysis_kcal_per_mol": 96.4}
{"bond": "C-H", "radicals_formed": "C=[C]C=CC=CCCO + [H]", "enthalpy_of_homolysis_kcal_per_mol": 95.5}
{"bond": "C-H", "radicals_formed": "C=CC=CC=CC[CH]O + [H]", "enthalpy_of_homolysis_kcal_per_mol": 95.1}
{"bond": "C-O", "radicals_formed": "[CH2]CC=CC=CC=C + [OH]", "enthalpy_of_homolysis_kcal_per_mol": 94.6}
{"bond": "C-H", "radicals_formed": "C=CC=CC=C[CH]CO + [H]", "enthalpy_of_homolysis_kcal_per_mol": 78.8}
{"bond": "C-C", "radicals_formed": "[CH2]C=CC=CC=C + [CH2]O", "enthalpy_of_homolysis_kcal_per_mol": 64.1}

O=C(O)CC=C=CCO:

{"bond": "C-O", "radicals_formed": "O=[C]CC=C=CCO + [OH]", "enthalpy_of_homolysis_kcal_per_mol": 109.6}
{"bond": "O-H", "radicals_formed": "[O]C(=O)CC=C=CCO + [H]", "enthalpy_of_homolysis_kcal_per_mol": 109.6}
{"bond": "O-H", "radicals_formed": "[O]CC=C=CCC(=O)O + [H]", "enthalpy_of_homolysis_kcal_per_mol": 106.4}
{"bond": "C-H", "radicals_formed": "O=C(O)CC=C=[C]CO + [H]", "enthalpy_of_homolysis_kcal_per_mol": 91.5}
{"bond": "C-H", "radicals_formed": "O=C(O)C[C]=C=CCO + [H]", "enthalpy_of_homolysis_kcal_per_mol": 89.4}
{"bond": "C-H", "radicals_formed": "O=C(O)[CH]C=C=CCO + [H]", "enthalpy_of_homolysis_kcal_per_mol": 82.7}
{"bond": "C-O", "radicals_formed": "[CH2]C=C=CCC(=O)O + [OH]", "enthalpy_of_homolysis_kcal_per_mol": 82.2}
{"bond": "C-C", "radicals_formed": "O=[C]O + [CH2]C=C=CCO", "enthalpy_of_homolysis_kcal_per_mol": 80.2}
{"bond": "C-H", "radicals_formed": "O=C(O)CC=C=C[CH]O + [H]", "enthalpy_of_homolysis_kcal_per_mol": 79.0}
{"bond": "C-C", "radicals_formed": "[CH]=C=CCC(=O)O + [CH2]O", "enthalpy_of_homolysis_kcal_per_mol": 76.6}
{"bond": "C-C", "radicals_formed": "[CH2]C(=O)O + [CH]=C=CCO", "enthalpy_of_homolysis_kcal_per_mol": 76.0}

CC=NCC(F)(F)F:

{"bond": "C-F", "radicals_formed": "CC=NC[C](F)F + [F]", "enthalpy_of_homolysis_kcal_per_mol": 127.5}
{"bond": "C-H", "radicals_formed": "C[C]=NCC(F)(F)F + [H]", "enthalpy_of_homolysis_kcal_per_mol": 97.7}
{"bond": "C-C", "radicals_formed": "[CH3] + [CH]=NCC(F)(F)F", "enthalpy_of_homolysis_kcal_per_mol": 92.6}
{"bond": "C-H", "radicals_formed": "[CH2]C=NCC(F)(F)F + [H]", "enthalpy_of_homolysis_kcal_per_mol": 91.6}
{"bond": "C-H", "radicals_formed": "CC=N[CH]C(F)(F)F + [H]", "enthalpy_of_homolysis_kcal_per_mol": 90.6}
{"bond": "C-C", "radicals_formed": "[CH2]N=CC + F[C](F)F", "enthalpy_of_homolysis_kcal_per_mol": 87.9}
{"bond": "C-N", "radicals_formed": "CC=[N] + [CH2]C(F)(F)F", "enthalpy_of_homolysis_kcal_per_mol": 76.3}

CC(=O)NCC(=S)CF:

{"bond": "N-H", "radicals_formed": "CC(=O)[N]CC(=S)CF + [H]", "enthalpy_of_homolysis_kcal_per_mol": 109.0}
{"bond": "C-H", "radicals_formed": "[CH2]C(=O)NCC(=S)CF + [H]", "enthalpy_of_homolysis_kcal_per_mol": 98.4}
{"bond": "C-N", "radicals_formed": "C[C]=O + [NH]CC(=S)CF", "enthalpy_of_homolysis_kcal_per_mol": 96.8}
{"bond": "C-F", "radicals_formed": "[CH2]C(=S)CNC(C)=O + [F]", "enthalpy_of_homolysis_kcal_per_mol": 93.1}
{"bond": "C-C", "radicals_formed": "[CH3] + O=[C]NCC(=S)CF", "enthalpy_of_homolysis_kcal_per_mol": 89.2}
{"bond": "C-C", "radicals_formed": "CC(=O)NC[C]=S + [CH2]F", "enthalpy_of_homolysis_kcal_per_mol": 85.7}
{"bond": "C-H", "radicals_formed": "CC(=O)NCC(=S)[CH]F + [H]", "enthalpy_of_homolysis_kcal_per_mol": 79.6}
{"bond": "C-C", "radicals_formed": "[CH2]NC(C)=O + FC[C]=S", "enthalpy_of_homolysis_kcal_per_mol": 78.3}
{"bond": "C-N", "radicals_formed": "CC([NH])=O + [CH2]C(=S)CF", "enthalpy_of_homolysis_kcal_per_mol": 76.7}
{"bond": "C-H", "radicals_formed": "CC(=O)N[CH]C(=S)CF + [H]", "enthalpy_of_homolysis_kcal_per_mol": 68.9}

NCc1cocn1:

{"bond": "C-H", "radicals_formed": "NCc1[c]ocn1 + [H]", "enthalpy_of_homolysis_kcal_per_mol": 121.5}
{"bond": "C-H", "radicals_formed": "NCc1co[c]n1 + [H]", "enthalpy_of_homolysis_kcal_per_mol": 118.6}
{"bond": "C-C", "radicals_formed": "[CH2]N + [c]1cocn1", "enthalpy_of_homolysis_kcal_per_mol": 103.7}
{"bond": "N-H", "radicals_formed": "[NH]Cc1cocn1 + [H]", "enthalpy_of_homolysis_kcal_per_mol": 100.8}
{"bond": "C-H", "radicals_formed": "N[CH]c1cocn1 + [H]", "enthalpy_of_homolysis_kcal_per_mol": 81.5}
{"bond": "C-N", "radicals_formed": "[NH2] + [CH2]c1cocn1", "enthalpy_of_homolysis_kcal_per_mol": 74.9}